**Electron affinities of radicals (calculated, isolated molecules, 298.15 K, ±0.02 eV)**

radical: anion; electron affinity (eV)
Cc1cncc(C[O])c1: Cc1cncc(C[O-])c1; 2.337